Heats of reaction (calculated, isolated molecules, 298.15 K, from a machine-learned potential, ±0.6 kcal/mol)

reaction,ΔH (kcal/mol)
CC(C)COC=CCC#N -> N#CCC=COCC1CC1 + [H][H] (hydrogen),38.3